Bonds broken and formed (calculated, gas phase, 298.15 K, bond dissociation enthalpies in kJ/mol, machine-learned potential, ±2 kJ/mol):

NCC1CCC(C(F)F)C1 + Cl (hydrogen chloride) → NCC1CCC(Cl)(C(F)F)C1 + [H][H] (hydrogen); broken C-H in NCC1CCC(C(F)F)C1 405.7, Cl-H in Cl (hydrogen chloride) 431.1; formed C-Cl in NCC1CCC(Cl)(C(F)F)C1 343.3, H-H in [H][H] (hydrogen) 435.4; ΔH 836.8 - 778.7 = 58.1 kJ/mol